## Acidities of CC(F)c1ccc(N)cc1, computed (gas phase, 298.15 K, ±0.5 kcal/mol)

ion formed,atom,deprotonation enthalpy (kcal/mol)
CC(F)c1ccc([NH-])cc1,N,361.8